Geometry, calculated (gas phase, Å, at the energy minimum)

C[C@@H](C(N)=O)c1ccc2ncnnc2c1, C10H10N4O:

Rotational constants (GHz): 1.538, 0.331, 0.314

25
C[C@@H](C(N)=O)c1ccc2ncnnc2c1
C 2.86 0.64 -0.07
C 1.53 1.05 0.54
C 1.18 2.48 0.13
N 0.48 3.19 1.06
O 1.48 2.94 -0.95
C 0.41 0.13 0.10
C 0.02 0.10 -1.28
C -0.97 -0.73 -1.72
C -1.64 -1.57 -0.80
N -2.63 -2.40 -1.21
C -3.17 -3.12 -0.26
N -2.85 -3.12 1.06
N -1.90 -2.33 1.47
C -1.27 -1.54 0.55
C -0.24 -0.68 1.00
H 2.83 0.73 -1.16
H 3.09 -0.40 0.19
H 3.66 1.28 0.29
H 1.59 1.00 1.62
H 0.10 4.07 0.78
H 0.11 2.74 1.88
H 0.53 0.76 -1.97
H -1.27 -0.75 -2.76
H -3.97 -3.80 -0.52
H 0.02 -0.69 2.05

C[C@@H](C(N)=O)c1nc2cnnc(C[C@H]3C[C@@H]4[C@@H](N3)N[C@H]4F)c2o1, C14H17FN6O2:

Rotational constants (GHz): 0.470, 0.141, 0.130

40
C[C@@H](C(N)=O)c1nc2cnnc(C[C@H]3C[C@@H]4[C@@H](N3)N[C@H]4F)c2o1
C 3.67 -0.49 0.75
C 3.01 -1.86 0.95
C 3.74 -2.59 2.08
N 3.18 -2.57 3.31
O 4.82 -3.10 1.84
C 1.54 -1.69 1.09
N 0.81 -1.58 2.15
C -0.47 -1.36 1.65
C -1.72 -1.17 2.24
N -2.80 -0.99 1.49
N -2.72 -0.97 0.15
C -1.55 -1.13 -0.49
C -1.53 -1.00 -1.98
C -1.37 0.46 -2.42
C -2.70 1.31 -2.22
C -2.06 2.60 -1.76
C -0.98 2.07 -0.86
N -0.23 1.12 -1.66
N -0.69 3.46 -0.45
C -2.12 3.73 -0.72
F -2.36 4.99 -1.19
C -0.42 -1.34 0.28
O 0.87 -1.56 -0.10
H 3.53 0.13 1.64
H 3.23 0.02 -0.10
H 4.74 -0.63 0.58
H 3.19 -2.46 0.06
H 2.24 -2.23 3.44
H 3.67 -3.05 4.04
H -1.87 -1.17 3.31
H -2.46 -1.40 -2.38
H -0.70 -1.58 -2.37
H -1.11 0.46 -3.48
H -3.26 1.37 -3.15
H -3.32 0.85 -1.45
H -1.54 3.07 -2.60
H -1.43 1.51 -0.03
H 0.32 1.65 -2.33
H -0.41 3.58 0.52
H -2.78 3.57 0.14

C[C@@H]([C@@H](NO)Nc1nnsc1B(O)OC(N)=O)C(F)(F)F, C7H11BF3N5O4S:

Rotational constants (GHz): 0.443, 0.154, 0.133

32
C[C@@H]([C@@H](NO)Nc1nnsc1B(O)OC(N)=O)C(F)(F)F
C -0.81 -2.37 -2.99
C -0.46 -1.17 -2.11
C 0.75 -1.42 -1.18
N 2.03 -1.09 -1.79
O 2.30 -2.03 -2.83
N 0.73 -0.62 0.02
C -0.19 -0.88 1.00
N -0.83 -2.09 1.01
N -1.65 -2.23 2.01
S -1.67 -0.89 2.98
C -0.55 -0.03 2.04
B -0.05 1.40 2.29
O 0.80 1.97 1.41
O -0.54 2.05 3.43
C -0.17 3.32 3.75
N -0.76 3.71 4.88
O 0.59 4.00 3.09
C -0.34 0.09 -2.94
F -1.52 0.40 -3.49
F 0.53 -0.02 -3.95
F 0.03 1.15 -2.20
H -1.02 -3.22 -2.35
H -1.69 -2.16 -3.59
H 0.02 -2.63 -3.65
H -1.31 -0.99 -1.45
H 0.70 -2.47 -0.89
H 2.74 -1.28 -1.09
H 2.34 -1.48 -3.61
H 0.95 0.36 -0.10
H 1.01 2.88 1.70
H -1.37 3.10 5.38
H -0.56 4.63 5.23

C[C@@H]([C@H](NO)Nc1nnsc1B(O)OC(N)=O)C(F)(F)F, C7H11BF3N5O4S:

Rotational constants (GHz): 0.403, 0.167, 0.131

32
C[C@@H]([C@H](NO)Nc1nnsc1B(O)OC(N)=O)C(F)(F)F
C -2.10 -3.45 -0.23
C -1.08 -2.32 -0.26
C -1.54 -1.05 0.46
N -2.96 -0.77 0.19
O -3.72 -1.42 1.22
N -0.78 0.08 -0.03
C -0.52 1.15 0.79
N -1.34 1.38 1.86
N -1.01 2.43 2.53
S 0.31 3.20 1.88
C 0.50 2.08 0.62
B 1.58 2.08 -0.47
O 1.57 1.13 -1.42
O 2.55 3.09 -0.40
C 3.55 3.19 -1.31
N 4.34 4.24 -1.03
O 3.71 2.43 -2.24
C 0.23 -2.82 0.30
F 0.12 -3.19 1.58
F 1.20 -1.89 0.26
F 0.68 -3.88 -0.38
H -1.71 -4.32 -0.74
H -3.01 -3.13 -0.73
H -2.35 -3.72 0.80
H -0.88 -2.06 -1.31
H -1.41 -1.16 1.54
H -3.08 0.22 0.41
H -4.37 -1.92 0.72
H -0.08 -0.09 -0.73
H 2.32 1.26 -2.02
H 5.13 4.41 -1.63
H 4.16 4.82 -0.24

C[C@@H]([C@@H](O)B(O)O)[C@@]12C[C@@H]3CCNC[C@]3(N)[C@]1([Si](C)(C)C)C2, C15H31BN2O3Si:

Rotational constants (GHz): 0.390, 0.186, 0.151

53
C[C@@H]([C@@H](O)B(O)O)[C@@]12C[C@@H]3CCNC[C@]3(N)[C@]1([Si](C)(C)C)C2
C 0.35 -0.27 -2.82
C 0.65 0.82 -1.80
C 0.45 2.21 -2.43
O 0.64 3.27 -1.47
B 1.47 2.55 -3.60
O 1.44 1.85 -4.78
O 2.39 3.53 -3.43
C -0.20 0.67 -0.55
C -1.71 0.67 -0.75
C -2.33 -0.07 0.45
C -3.02 0.83 1.47
C -3.59 0.01 2.63
N -2.74 -1.16 2.89
C -1.34 -0.91 2.60
C -1.17 -0.91 1.07
N -1.30 -2.26 0.51
C 0.14 -0.29 0.58
Si 1.76 -1.26 0.71
C 1.80 -2.21 2.33
C 2.02 -2.48 -0.68
C 3.23 -0.11 0.78
C 0.25 1.21 0.77
H -0.55 -0.03 -3.39
H 1.16 -0.38 -3.54
H 0.18 -1.22 -2.32
H 1.70 0.74 -1.49
H -0.58 2.25 -2.81
H 0.24 2.99 -0.65
H 2.11 2.17 -5.38
H 2.25 3.93 -2.56
H -1.95 0.13 -1.67
H -2.11 1.68 -0.85
H -3.08 -0.78 0.09
H -3.83 1.38 0.98
H -2.33 1.58 1.86
H -3.70 0.65 3.51
H -4.59 -0.35 2.37
H -2.87 -1.48 3.84
H -0.74 -1.71 3.04
H -0.97 0.04 3.02
H -0.56 -2.86 0.88
H -2.17 -2.65 0.86
H 2.79 -2.66 2.44
H 1.07 -3.02 2.38
H 1.64 -1.56 3.19
H 1.13 -3.09 -0.86
H 2.84 -3.15 -0.43
H 2.27 -1.98 -1.61
H 4.14 -0.71 0.85
H 3.33 0.53 -0.10
H 3.19 0.53 1.66
H 1.26 1.62 0.83
H -0.46 1.72 1.41

C[C@@H]([C@@H](O)B(O)O)[C@]12C[C@@H]3CCNC[C@]3(N)[C@@]1([Si](C)(C)C)C2, C15H31BN2O3Si:

Rotational constants (GHz): 0.345, 0.239, 0.196

53
C[C@@H]([C@@H](O)B(O)O)[C@]12C[C@@H]3CCNC[C@]3(N)[C@@]1([Si](C)(C)C)C2
C 0.57 -2.24 2.59
C 0.76 -1.03 1.67
C 2.05 -1.20 0.83
O 2.12 -0.26 -0.25
B 3.37 -0.95 1.67
O 3.66 -1.68 2.78
O 4.23 0.03 1.27
C -0.46 -0.83 0.80
C -0.84 -1.97 -0.12
C -1.80 -1.38 -1.16
C -1.64 -2.00 -2.54
C -0.21 -1.82 -3.08
N 0.38 -0.59 -2.53
C -0.63 0.46 -2.39
C -1.54 0.16 -1.19
N -2.73 0.98 -1.39
C -0.88 0.49 0.16
Si -0.22 2.21 0.53
C 0.95 2.95 -0.74
C -1.69 3.35 0.69
C 0.72 2.30 2.16
C -1.65 -0.11 1.34
H 0.49 -3.16 2.01
H 1.40 -2.35 3.27
H -0.35 -2.12 3.17
H 0.87 -0.14 2.30
H 2.06 -2.22 0.43
H 1.46 -0.48 -0.93
H 4.50 -1.40 3.17
H 3.87 0.42 0.46
H -1.30 -2.80 0.42
H 0.06 -2.37 -0.61
H -2.83 -1.53 -0.83
H -1.88 -3.06 -2.52
H -2.35 -1.53 -3.23
H -0.24 -1.79 -4.17
H 0.42 -2.66 -2.79
H 1.12 -0.27 -3.14
H -1.25 0.55 -3.29
H -0.13 1.42 -2.26
H -3.26 0.65 -2.19
H -3.34 0.90 -0.58
H 1.43 3.82 -0.29
H 1.73 2.25 -1.03
H 0.44 3.30 -1.64
H -2.25 3.39 -0.24
H -1.37 4.36 0.95
H -2.37 3.01 1.48
H 0.86 3.36 2.38
H 1.70 1.84 2.09
H 0.18 1.86 3.00
H -2.64 -0.53 1.18
H -1.54 0.39 2.30